**Computed geometry (gas phase, Å, at the energy minimum)**

**CC(C)CC(=O)SCCCl, C7H13ClOS**

23
CC(C)CC(=O)SCCCl
C 2.16 0.92 -2.40
C 1.49 0.54 -1.08
C 0.96 1.78 -0.37
C 0.37 -0.47 -1.34
C -0.22 -0.99 -0.06
O 0.43 -1.45 0.85
S -1.99 -0.85 0.01
C -2.28 -1.56 1.64
C -2.01 -0.54 2.72
Cl -2.37 -1.24 4.33
H 1.43 1.39 -3.07
H 2.96 1.63 -2.24
H 2.57 0.05 -2.91
H 2.23 0.06 -0.44
H 0.20 2.27 -0.98
H 1.76 2.49 -0.18
H 0.51 1.52 0.59
H -0.41 -0.02 -1.96
H 0.77 -1.34 -1.87
H -3.32 -1.88 1.66
H -1.64 -2.42 1.76
H -0.96 -0.25 2.73
H -2.63 0.34 2.61

Rotational constants (GHz): 2.078, 0.379, 0.356

**CSc1ccc(-c2ccccc2)[nH]1, C11H11NS**

24
CSc1ccc(-c2ccccc2)[nH]1
C -2.39 -0.98 -3.66
S -3.26 -0.66 -2.10
C -2.05 0.24 -1.24
C -1.81 1.60 -1.16
C -0.71 1.79 -0.29
C -0.29 0.54 0.14
C 0.79 0.16 1.04
C 1.35 -1.12 1.01
C 2.38 -1.47 1.88
C 2.88 -0.54 2.79
C 2.33 0.74 2.82
C 1.29 1.09 1.97
N -1.11 -0.38 -0.45
H -2.15 -0.05 -4.15
H -1.49 -1.56 -3.48
H -3.07 -1.56 -4.28
H -2.37 2.36 -1.68
H -0.24 2.72 -0.03
H 1.01 -1.84 0.28
H 2.80 -2.46 1.83
H 3.68 -0.81 3.46
H 2.70 1.47 3.53
H 0.85 2.07 2.02
H -1.13 -1.37 -0.25

Rotational constants (GHz): 2.050, 0.327, 0.293